Calculated bond lengths and angles (gas phase, atoms numbered as in the SMILES, hydrogens last)

**CC(=O)N(O)[C@H]1C[N@@]1C(F)F**

bond,length (Å)
C1-C2,1.500
C2=O3,1.224
C2-N4,1.366
N4-O5,1.400
N4-C6,1.419
C6-C7,1.472
C7-N8,1.471
N8-C9,1.423
C9-F10,1.354
C9-F11,1.347
N8-C6,1.473

angle,value (degrees)
C1-C2-O3,124.6
C1-C2-N4,116.9
O3-C2-N4,118.5
C2-N4-O5,113.7
C2-N4-C6,125.4
O5-N4-C6,116.1
N4-C6-C7,120.1
N4-C6-N8,122.6
C7-C6-N8,59.9
C6-C7-N8,60.1
C7-N8-C9,114.6
C7-N8-C6,60.0
C9-N8-C6,115.6
N8-C9-F10,108.0

**CC(=O)N(O)[C@H]1CNCC[C@@H]1CN**

bond,length (Å)
C1-C2,1.505
C2=O3,1.222
C2-N4,1.366
N4-O5,1.397
N4-C6,1.451
C6-C7,1.524
C7-N8,1.457
N8-C9,1.455
C9-C10,1.521
C10-C11,1.528
C11-C12,1.527
C12-N13,1.476
C11-C6,1.529

angle,value (degrees)
C1-C2-O3,123.3
C1-C2-N4,116.0
O3-C2-N4,120.7
C2-N4-O5,117.2
C2-N4-C6,121.4
O5-N4-C6,116.0
N4-C6-C7,112.3
N4-C6-C11,111.4
C7-C6-C11,110.7
C6-C7-N8,108.4
C7-N8-C9,111.8
N8-C9-C10,109.2
C9-C10-C11,110.6
C10-C11-C12,112.4

**CC(=O)N(O)c1cc(C(=O)c2nnn[nH]2)cc(C(C)C)c1**

bond,length (Å)
C1-C2,1.499
C2=O3,1.228
C2-N4,1.366
N4-O5,1.395
N4-C6,1.405
C6:C7,1.392
C7:C8,1.393
C8-C9,1.477
C9=O10,1.218
C9-C11,1.493
C11:N12,1.319
N12:N13,1.356
N13:N14,1.295
N14:N15,1.332
C8:C16,1.399
C16:C17,1.388
C17-C18,1.511
C18-C19,1.527
C18-C20,1.528
C17:C21,1.397
C21:C6,1.392
N15:C11,1.341

angle,value (degrees)
C1-C2-O3,123.0
C1-C2-N4,119.4
O3-C2-N4,117.5
C2-N4-O5,113.4
C2-N4-C6,130.5
O5-N4-C6,113.7
N4-C6-C7,119.9
N4-C6-C21,119.5
C7-C6-C21,120.5
C6-C7-C8,118.9
C7-C8-C9,122.0
C7-C8-C16,120.6
C9-C8-C16,117.4
C8-C9-O10,122.9

**CC(=O)N(O)c1ccc(C=O)cc1C(N)=O**

bond,length (Å)
C1-C2,1.502
C2=O3,1.217
C2-N4,1.374
N4-O5,1.399
N4-C6,1.413
C6:C7,1.392
C7:C8,1.386
C8:C9,1.391
C9-C10,1.478
C10=O11,1.210
C9:C12,1.392
C12:C13,1.391
C13-C14,1.498
C14-N15,1.351
C14=O16,1.226
C13:C6,1.408

angle,value (degrees)
C1-C2-O3,124.0
C1-C2-N4,115.3
O3-C2-N4,120.6
C2-N4-O5,117.4
C2-N4-C6,123.2
O5-N4-C6,114.6
N4-C6-C7,120.0
N4-C6-C13,119.9
C7-C6-C13,120.1
C6-C7-C8,120.1
C7-C8-C9,120.2
C8-C9-C10,120.1
C8-C9-C12,119.8
C10-C9-C12,120.1

**CC(=O)N(O)c1ccncn1**

bond,length (Å)
C1-C2,1.499
C2=O3,1.213
C2-N4,1.384
N4-O5,1.395
N4-C6,1.383
C6:C7,1.400
C7:C8,1.379
C8:N9,1.344
N9:C10,1.323
C10:N11,1.335
N11:C6,1.334

angle,value (degrees)
C1-C2-O3,124.3
C1-C2-N4,114.7
O3-C2-N4,121.0
C2-N4-O5,116.1
C2-N4-C6,128.4
O5-N4-C6,115.5
N4-C6-C7,124.9
N4-C6-N11,113.3
C7-C6-N11,121.8
C6-C7-C8,115.4
C7-C8-N9,124.0
C8-N9-C10,115.0
N9-C10-N11,126.8
C10-N11-C6,116.9